Bonds broken and formed (computed, gas phase, 298.15 K, bond dissociation enthalpies in kJ/mol, ±3 kJ/mol)

COc1ccc(CN(C=O)CC(C)=O)cc1 + [H][H] (hydrogen) -> C (methane) + COc1ccc(CN(C=O)CC=O)cc1; broken C-C in COc1ccc(CN(C=O)CC(C)=O)cc1 358, H-H in [H][H] (hydrogen) 435; formed C-H in C (methane) 438, C-H in COc1ccc(CN(C=O)CC=O)cc1 374; ΔH 793 - 812 = -19 kJ/mol